## Electron affinities of radicals, calculated (gas phase, 298.15 K, machine-learned potential, ±2 kJ/mol)

radical: anion; electron affinity (kJ/mol)
CC(=O)OC1CCC(C[NH])C1: CC(=O)OC1CCC(C[NH-])C1; 102
[CH2]C(=O)OC1CCC(CN)C1: [CH2-]C(=O)OC1CCC(CN)C1; 185
O=C[CH]NC(=O)NCCl: O=C[CH-]NC(=O)NCCl; 225
Cc1cccc(C(=O)[N]CC(C)C)c1: Cc1cccc(C(=O)[N-]CC(C)C)c1; 280
O=CC[N]C(=O)NCCl: O=CC[N-]C(=O)NCCl; 319
O=C(Cl)[CH]C(F)F: O=C(Cl)[CH-]C(F)F; 320
CCC[N]C(=O)C[N+](=O)[O-]: CCC[N-]C(=O)C[N+](=O)[O-]; 322